## Geometry (calculated, isolated molecules, Å, at the energy minimum)

43
C13H20ClFN4O3S
N -1.2035 -1.4652 -2.1849
H 1.9858 -0.1011 -2.0476
H 2.1701 -3.4361 1.4190
C 0.0937 -1.5910 1.4186
H 0.4625 2.8628 -3.5418
C 0.4284 1.8302 -3.2159
N -1.4284 2.1767 -1.5761
C -0.6192 -0.6034 -1.6812
H -2.0868 3.0939 -3.2478
H -3.5951 -1.8489 1.4036
O -2.8999 -0.0691 0.1516
O 0.1481 -1.9429 3.8168
F -0.3262 -2.4995 0.4438
H -2.0213 1.3923 -1.8338
H 2.2192 0.8397 -0.5722
H -2.5011 3.8143 -1.8302
Cl -0.6856 1.0080 -4.3528
H 1.5189 -2.1183 -0.7925
N -0.2236 0.6915 0.3877
O -2.6766 -1.7056 1.6653
H -0.7071 -3.2936 2.5805
H 3.4973 -2.2976 1.6137
N -1.7547 3.3452 -2.3222
C -0.8802 0.4448 2.6323
H -1.4464 -0.1130 3.3703
C 1.9660 -1.2696 -0.2746
H -1.3827 1.3931 2.4453
C -0.1893 -2.3338 2.7307
C 2.4463 -2.4675 1.8404
H 0.3687 4.0664 -1.5380
H 1.8455 -0.4028 1.7060
H 3.0462 -1.4048 -0.3437
C 1.6052 -1.3495 1.2175
C 1.6525 0.0211 -1.0162
H 1.4110 1.3893 -3.3376
C -0.7702 -0.3062 1.2912
C -0.0335 1.8070 -1.7518
S 1.0197 3.0701 -0.9219
C 0.1796 0.4454 -0.9978
H 2.3413 -2.5141 2.9201
C -2.2164 -0.6800 0.9265
H 0.1124 0.6486 3.0242
H -0.8703 1.4731 0.3757
SMILES: C[C@H]1CC[C@](C#N)([C@@](S)(CCl)NN)N[C@@](C)(C(=O)O)[C@]1(F)C=O